# Bond dissociation enthalpies (computed, isolated molecules, 298.15 K, ±1.8 kJ/mol)

## N=C=NCOC(F)(F)F

bond,radicals formed,bond dissociation enthalpy (kJ/mol)
C-F,N=C=NCO[C](F)F + [F],535
C-O,N=C=NC[O] + F[C](F)F,427
C-H,N=C=N[CH]OC(F)(F)F + [H],389
C-O,[CH2]N=C=N + [O]C(F)(F)F,385
N-H,[N]=C=NCOC(F)(F)F + [H],382
C-N,[N]=C=N + [CH2]OC(F)(F)F,317

## N=C=NCOc1ccccc1

bond,radicals formed,bond dissociation enthalpy (kJ/mol)
C-H,N=C=NCOc1cc[c]cc1 + [H],476
C-H,N=C=NCOc1[c]cccc1 + [H],472
C-H,N=C=NCOc1c[c]ccc1 + [H],471
C-O,N=C=NC[O] + [c]1ccccc1,422
C-H,N=C=N[CH]Oc1ccccc1 + [H],382
N-H,[N]=C=NCOc1ccccc1 + [H],378
C-N,[N]=C=N + [CH2]Oc1ccccc1,314
C-O,[CH2]N=C=N + [O]c1ccccc1,261

## N=C=NCS

bond,radicals formed,bond dissociation enthalpy (kJ/mol)
N-H,[N]=C=NCS + [H],375
C-H,N=C=N[CH]S + [H],369
S-H,N=C=NC[S] + [H],364
C-N,[N]=C=N + [CH2]S,283
C-S,[CH2]N=C=N + [SH],280

## N=C=NC[SiH3]

bond,radicals formed,bond dissociation enthalpy (kJ/mol)
Si-H,N=C=NC[SiH2] + [H],387
C-H,N=C=N[CH][SiH3] + [H],377
N-H,[N]=C=NC[SiH3] + [H],359
C-Si,[CH2]N=C=N + [SiH3],320
C-N,[N]=C=N + [CH2][SiH3],290